# Conformers, calculated (gas phase, atoms numbered as in the SMILES, hydrogens last, ±0.4 kJ/mol)

## C#CCN(CCO)C(=O)O

conformer	shape	ΔE (kJ/mol)
1	C2-C3-N4-C5 94°; C3-N4-C5-C6 -84°; N4-C5-C6-O7 71°; C5-C6-O7-H18 -75°; C3-N4-C8-O9 173°	0.0
2	C2-C3-N4-C5 -71°; C3-N4-C5-C6 -97°; N4-C5-C6-O7 -62°; C5-C6-O7-H18 -9°; C3-N4-C8-O9 179°; hydrogen bond O7-H···O9 1.98 Å	0.1
3	C2-C3-N4-C5 -67°; C3-N4-C5-C6 -95°; N4-C5-C6-O7 63°; C5-C6-O7-H18 -173°; C3-N4-C8-O9 0°	2.8
4	C2-C3-N4-C5 81°; C3-N4-C5-C6 -87°; N4-C5-C6-O7 -176°; C5-C6-O7-H18 73°; C3-N4-C8-O9 172°	8.1

## OCc1nc2ccc(Cc3ccccc3)cc2[nH]1

conformer	shape	ΔE (kJ/mol)
1	H19-O1-C2-C3 1°; O1-C2-C3-N4 -1°; C7-C8-C9-C10 61°; C8-C9-C10-C11 60°; hydrogen bond O1-H···N4 2.07 Å	0.0
2	H19-O1-C2-C3 -1°; O1-C2-C3-N4 0°; C7-C8-C9-C10 84°; C8-C9-C10-C11 -175°; hydrogen bond O1-H···N4 2.07 Å	0.9
3	H19-O1-C2-C3 179°; O1-C2-C3-N4 177°; C7-C8-C9-C10 -132°; C8-C9-C10-C11 -116°	1.3
4	H19-O1-C2-C3 -180°; O1-C2-C3-N4 -179°; C7-C8-C9-C10 -56°; C8-C9-C10-C11 120°	1.4
5	H19-O1-C2-C3 174°; O1-C2-C3-N4 173°; C7-C8-C9-C10 -114°; C8-C9-C10-C11 -141°	1.7

## CC(C)OC(=O)C[N+](=O)[O-]

conformer	shape	ΔE (kJ/mol)
1	C1-C2-O4-C5 156°; C2-O4-C5-O6 -1°; O4-C5-C7-N8 -2°; C5-C7-N8-O9 91°	0.0
2	C1-C2-O4-C5 -157°; C2-O4-C5-O6 1°; O4-C5-C7-N8 180°; C5-C7-N8-O9 90°	0.9

## O=C(O)c1ccnc(Cc2ccccc2)c1

conformer	shape	ΔE (kJ/mol)
1	O1-C2-O3-H17 0°; O1-C2-C4-C5 179°; N7-C8-C9-C10 84°; C8-C9-C10-C11 -74°	0.0
2	O1-C2-O3-H17 0°; O1-C2-C4-C5 1°; N7-C8-C9-C10 86°; C8-C9-C10-C11 111°	0.0
3	O1-C2-O3-H17 0°; O1-C2-C4-C5 -1°; N7-C8-C9-C10 -111°; C8-C9-C10-C11 -113°	0.4
4	O1-C2-O3-H17 0°; O1-C2-C4-C5 179°; N7-C8-C9-C10 -108°; C8-C9-C10-C11 68°	0.5
5	O1-C2-O3-H17 0°; O1-C2-C4-C5 -179°; N7-C8-C9-C10 77°; C8-C9-C10-C11 -98°	1.3

## O/N=C(/NO)c1cnsn1

conformer	shape	ΔE (kJ/mol)
1	H11-O1-N2-C3 -178°; N2-C3-N4-O5 123°; C3-N4-O5-H13 103°; N2-C3-C6-C7 -15°	0.0
2	H11-O1-N2-C3 -180°; N2-C3-N4-O5 15°; C3-N4-O5-H13 -2°; N2-C3-C6-C7 19°; hydrogen bond O5-H···N2 1.96 Å	2.4
3	H11-O1-N2-C3 4°; N2-C3-N4-O5 112°; C3-N4-O5-H13 -57°; N2-C3-C6-C7 176°; hydrogen bond O1-H···N10 1.83 Å	12.0
4	H11-O1-N2-C3 -176°; N2-C3-N4-O5 121°; C3-N4-O5-H13 -57°; N2-C3-C6-C7 153°	20.8

## O/N=C(\NO)c1cnsn1

conformer	shape	ΔE (kJ/mol)
1	H11-O1-N2-C3 178°; N2-C3-N4-O5 -140°; C3-N4-O5-H13 -94°; N2-C3-C6-C7 18°	0.0
2	H11-O1-N2-C3 178°; N2-C3-N4-O5 54°; C3-N4-O5-H13 -83°; N2-C3-C6-C7 5°; hydrogen bond O5-H···O1 2.12 Å	5.6
3	H11-O1-N2-C3 17°; N2-C3-N4-O5 -41°; C3-N4-O5-H13 140°; N2-C3-C6-C7 -7°; hydrogen bond O1-H···O5 1.84 Å	18.8
4	H11-O1-N2-C3 9°; N2-C3-N4-O5 -46°; C3-N4-O5-H13 -57°; N2-C3-C6-C7 -7°; hydrogen bond O1-H···O5 1.89 Å	23.5